**Tautomers, computed (gas phase, 298.15 K, from a machine-learned potential, ±1.9 kJ/mol)**

| tautomer A | tautomer B | ΔH (A to B) (kJ/mol) | ΔG (A to B) (kJ/mol) |
| --- | --- | --- | --- |
| C#CCC(=O)N=C[N+](=O)[O-] | C#CC=C(O)N=C[N+](=O)[O-] | 21.7 | 21.6 |
| C#CCC(=O)N=C[N+](=O)[O-] | C#CCC(=O)N=C=[N+]([O-])O | 161.9 | 156.1 |
| C#CCC(=O)N=C[N+](=O)[O-] | C#CC=C(O)N=C=[N+]([O-])O | 182.4 | 179.0 |
| C#CCC(=O)N=C[Si](C)(C)C | C#CC=C(O)N=C[Si](C)(C)C | 21.7 | 20.7 |
| C#CCC=NC(=O)CB(O)O | C#CCC=NC(O)=CB(O)O | 37.5 | 39.0 |